Computed heats of reaction (gas phase, 298.15 K, ±0.7 kcal/mol):

reaction,ΔH (kcal/mol)
C=CC(O)C(O)CCC(C)=O + bromine (BrBr) = CC(=O)CCC(O)C(O)C(Br)CBr,-28.1
C=CC(O)C(O)CCC(C)=O + chlorine (ClCl) = C=CC(O)C(O)(Cl)CCC(C)=O + hydrogen chloride (Cl),-34.8
CS(=O)(=O)c1cccnc1C1CC1 + chlorine (ClCl) = CS(=O)(=O)c1ccc(Cl)nc1C1CC1 + hydrogen chloride (Cl),-30.7
CS(=O)(=O)c1cccnc1C1CC1 + hydrogen ([H][H]) = CCCc1ncccc1S(C)(=O)=O,-34.3
COc1cc(C(C)(C)C)cc(C(C)(C)C)c1 + nitric acid (O[N+](=O)[O-]) = COc1cc(C(C)(C)C)cc(C(C)(C)C)c1[N+](=O)[O-] + water (O),-22.2
COc1cc(C(C)(C)C)cc(C(C)(C)C)c1 + chlorine (ClCl) = CC(C)(C)c1cc(OCCl)cc(C(C)(C)C)c1 + hydrogen chloride (Cl),-30.5
CSC(C)(O)C#N + chlorine (ClCl) = CC(O)(C#N)SCCl + hydrogen chloride (Cl),-27.5
CSC(C)(O)C#N + methane (C) = ethane (CC) + CSC(O)C#N,7.5